Binding of pairs of molecules (calculated, gas phase, best geometry found, against the relaxed molecules far apart, machine-learned potential, ±0.1 kcal/mol):

pair: energy gained on contact (kcal/mol), closest contact
BrC1=NNCC1 with CSC: 6.4, H···S 2.51 Å
C[NH3+] with CSSC: 19.1, H···S 2.23 Å